Isomers, calculated (isolated molecules, 298.15 K)

**C10H16O4 (±0.2 kcal/mol)**

isomer	ΔH relative to the lowest isomer listed (kcal/mol)
CC(=O)O[C@@H]1C[C@@H](C(C)(C)C)C(=O)O1	0.0
CC(=O)O[C@@H]1C[C@H](C(C)(C)C)C(=O)O1	1.4

**C6H6FNS (±0.4 kcal/mol)**

isomer	ΔH relative to the lowest isomer listed (kcal/mol)
CSc1cc(F)ccn1	0.0
CSc1ccc(F)nc1	0.0

**C7H13O2P (±0.2 kcal/mol)**

isomer	ΔH relative to the lowest isomer listed (kcal/mol)
COC(=O)/C=C(\C)P(C)C	0.0
COC(=O)/C=C(/C)P(C)C	1.2